**Conformers of Fc1ccc2cccc(C3CC3)c2c1 (calculated, gas phase, atoms numbered as in the SMILES, hydrogens last, from a machine-learned potential, ±0.004 eV)**

conformer: shape; relative energy (eV)
1: C8-C9-C10-C11 -103°; 0.000
2: C8-C9-C10-C11 -143°; 0.169